**Computed bonds broken and formed (isolated molecules, 298.15 K, bond dissociation enthalpies in kJ/mol, ±2 kJ/mol)**

O=CCc1cnc[nH]1 + methane (C) → CCc1cnc[nH]1 + formaldehyde (C=O): ΔH 47.2 kJ/mol
  broken: C-C in O=CCc1cnc[nH]1 295.1, C-H in methane (C) 438.0
  formed: C-C in CCc1cnc[nH]1 317.4, C-H in formaldehyde (C=O) 368.5

O=CCc1nnc[nH]1 + hydrogen fluoride (F) → FCc1nnc[nH]1 + formaldehyde (C=O): ΔH 96.6 kJ/mol
  broken: C-C in O=CCc1nnc[nH]1 312.8, F-H in hydrogen fluoride (F) 570.3
  formed: C-F in FCc1nnc[nH]1 418.0, C-H in formaldehyde (C=O) 368.5